Computed positions (bohr), relaxed molecules. Atoms in the order of the SMILES, hydrogens last

# COC(CC(F)(F)F)(OC)SC

| atom | x (bohr) | y (bohr) | z (bohr) |
| --- | --- | --- | --- |
| C1 | 4.393 | 0.344 | -1.676 |
| O2 | 2.716 | -0.982 | -0.051 |
| C3 | 0.283 | -0.020 | 0.219 |
| C4 | -1.285 | -0.090 | -2.207 |
| C5 | -1.376 | -2.592 | -3.584 |
| F6 | -3.001 | -2.399 | -5.532 |
| F7 | -2.151 | -4.514 | -2.167 |
| F8 | 0.862 | -3.232 | -4.575 |
| O9 | -0.985 | -1.501 | 1.944 |
| C10 | 0.282 | -1.934 | 4.280 |
| S11 | 0.555 | 3.316 | 1.329 |
| C12 | -2.710 | 3.913 | 2.097 |
| H13 | 3.644 | 0.488 | -3.587 |
| H14 | 4.810 | 2.224 | -0.950 |
| H15 | 6.114 | -0.770 | -1.716 |
| H16 | -3.224 | 0.399 | -1.731 |
| H17 | -0.587 | 1.305 | -3.545 |
| H18 | 0.783 | -0.146 | 5.176 |
| H19 | -1.057 | -2.958 | 5.447 |
| H20 | 1.977 | -3.058 | 3.996 |
| H21 | -3.455 | 2.394 | 3.261 |
| H22 | -3.861 | 4.150 | 0.412 |
| H23 | -2.733 | 5.668 | 3.165 |

Bonds of each atom but hydrogen, with their lengths:
C1: O2 2.685, H13 2.058, H14 2.058, H15 2.050
O2: C1 2.685, C3 2.630
C3: O2 2.630, C4 2.889, O9 2.603, S11 3.526
C4: C3 2.889, C5 2.857, H16 2.056, H17 2.055
C5: C4 2.857, F6 2.544, F7 2.510, F8 2.530
F6: C5 2.544
F7: C5 2.510
F8: C5 2.530
O9: C3 2.603, C10 2.693
C10: O9 2.693, H18 2.062, H19 2.050, H20 2.054
S11: C3 3.526, C12 3.407
C12: S11 3.407, H21 2.054, H22 2.054, H23 2.055

# CC[C@@H](N)C(=O)NCOC(C)=O

| atom | x (bohr) | y (bohr) | z (bohr) |
| --- | --- | --- | --- |
| C1 | -4.942 | 2.601 | 5.349 |
| C2 | -4.079 | 2.279 | 2.624 |
| C3 | -1.266 | 1.676 | 2.377 |
| N4 | -0.715 | -0.832 | 3.393 |
| C5 | -0.564 | 1.848 | -0.411 |
| O6 | -0.342 | 3.882 | -1.459 |
| N7 | -0.322 | -0.414 | -1.605 |
| C8 | 0.345 | -0.576 | -4.198 |
| O9 | 3.030 | -0.830 | -4.579 |
| C10 | 3.983 | -3.073 | -3.863 |
| C11 | 6.777 | -3.188 | -4.301 |
| O12 | 2.715 | -4.740 | -2.961 |
| H13 | -4.776 | 0.860 | 6.437 |
| H14 | -3.836 | 4.054 | 6.299 |
| H15 | -6.919 | 3.165 | 5.415 |
| H16 | -4.425 | 4.015 | 1.574 |
| H17 | -5.153 | 0.773 | 1.704 |
| H18 | -0.200 | 3.188 | 3.304 |
| H19 | -1.652 | -1.107 | 5.033 |
| H20 | 1.147 | -1.017 | 3.784 |
| H21 | -0.452 | -1.986 | -0.541 |
| H22 | -0.584 | -2.189 | -5.060 |
| H23 | -0.142 | 1.184 | -5.122 |
| H24 | 7.710 | -1.895 | -3.002 |
| H25 | 7.440 | -5.100 | -3.976 |
| H26 | 7.218 | -2.581 | -6.212 |

Bonds of each atom but hydrogen, with their lengths:
C1: C2 2.876, H13 2.060, H14 2.058, H15 2.057
C2: C1 2.876, C3 2.887, H16 2.058, H17 2.066
C3: C2 2.887, N4 2.762, C5 2.880, H18 2.069
N4: C3 2.762, H19 1.909, H20 1.912
C5: C3 2.880, O6 2.299, N7 2.569
O6: C5 2.299
N7: C5 2.569, C8 2.682, H21 1.903
C8: N7 2.682, O9 2.724, H22 2.051, H23 2.047
O9: C8 2.724, C10 2.540
C10: O9 2.540, C11 2.830, O12 2.280
C11: C10 2.830, H24 2.057, H25 2.050, H26 2.053
O12: C10 2.280

# C[S@@](=O)[C@@H]1CC=CCC1

| atom | x (bohr) | y (bohr) | z (bohr) |
| --- | --- | --- | --- |
| C1 | 5.061 | 1.321 | 2.268 |
| S2 | 1.846 | 1.542 | 3.341 |
| O3 | 1.058 | 4.206 | 2.944 |
| C4 | 0.367 | -0.325 | 0.858 |
| C5 | 0.740 | 0.845 | -1.746 |
| C6 | -1.105 | -0.190 | -3.642 |
| C7 | -3.104 | -1.599 | -3.037 |
| C8 | -3.788 | -2.236 | -0.361 |
| C9 | -2.434 | -0.510 | 1.505 |
| H10 | 6.204 | 2.324 | 3.650 |
| H11 | 5.628 | -0.655 | 2.187 |
| H12 | 5.232 | 2.229 | 0.433 |
| H13 | 1.241 | -2.196 | 0.977 |
| H14 | 2.655 | 0.497 | -2.428 |
| H15 | 0.527 | 2.896 | -1.586 |
| H16 | -0.737 | 0.247 | -5.607 |
| H17 | -4.314 | -2.311 | -4.526 |
| H18 | -3.326 | -4.213 | 0.028 |
| H19 | -5.828 | -2.067 | -0.106 |
| H20 | -2.681 | -1.191 | 3.437 |
| H21 | -3.242 | 1.388 | 1.408 |

Bonds of each atom but hydrogen, with their lengths:
C1: S2 3.397, H10 2.055, H11 2.057, H12 2.054
S2: C1 3.397, O3 2.806, C4 3.441
O3: S2 2.806
C4: S2 3.441, C5 2.879, C9 2.881, H13 2.068
C5: C4 2.879, C6 2.841, H14 2.062, H15 2.068
C6: C5 2.841, C7 2.519, H16 2.046
C7: C6 2.519, C8 2.835, H17 2.047
C8: C7 2.835, C9 2.880, H18 2.067, H19 2.063
C9: C4 2.881, C8 2.880, H20 2.063, H21 2.065